Bond strengths (calculated, isolated molecules, 298.15 K, some bonds left out, ±2 kJ/mol)

CC(=O)CCc1cccc(C#N)c1:

bond: radicals formed | bond dissociation enthalpy (kJ/mol)
C-C: [CH3] + N#Cc1cccc(CC[C]=O)c1 | 358
C-C: C[C]=O + [CH2]Cc1cccc(C#N)c1 | 355
C-C: [CH2]C(C)=O + [CH2]c1cccc(C#N)c1 | 307
C-C: [CH2]CC(C)=O + N#Cc1c[c]ccc1 | 437
C-C: CC(=O)CCc1c[c]ccc1 + [C]#N | 561
C-H: [CH2]C(=O)CCc1cccc(C#N)c1 + [H] | 403
C-H: CC(=O)[CH]Cc1cccc(C#N)c1 + [H] | 387
C-H: CC(=O)C[CH]c1cccc(C#N)c1 + [H] | 373
C-H: CC(=O)CCc1[c]ccc(C#N)c1 + [H] | 473
C-H: CC(=O)CCc1c[c]cc(C#N)c1 + [H] | 474
C-H: CC(=O)CCc1cc[c]c(C#N)c1 + [H] | 480
C-H: CC(=O)CCc1[c]c(C#N)ccc1 + [H] | 477

O=C(O)CNC[N+](=O)[O-]:

C-O: O=[C]CNC[N+](=O)[O-] + [OH] | 462
C-C: O=[C]O + [CH2]NC[N+](=O)[O-] | 361
C-N: [CH2]C(=O)O + [NH]C[N+](=O)[O-] | 339
C-N: [NH]CC(=O)O + [CH2][N+](=O)[O-] | 364
C-H: O=C(O)[CH]NC[N+](=O)[O-] + [H] | 349
N-H: O=C(O)C[N]C[N+](=O)[O-] + [H] | 434
C-H: O=C(O)CN[CH][N+](=O)[O-] + [H] | 361
C-N: [CH2]NCC(=O)O + O=[N+][O-] | 240

N#Cc1cc2cccc(C(=O)O)c2[nH]1:

C-C: [C]#N + O=C(O)c1cccc2c[c][nH]c12 | 582
C-C: N#Cc1cc2ccc[c]c2[nH]1 + O=[C]O | 469
C-O: N#Cc1cc2cccc([C]=O)c2[nH]1 + [OH] | 464
C-H: N#Cc1[c]c2cccc(C(=O)O)c2[nH]1 + [H] | 507
C-H: N#Cc1cc2[c]ccc(C(=O)O)c2[nH]1 + [H] | 475
C-H: N#Cc1cc2c[c]cc(C(=O)O)c2[nH]1 + [H] | 476
C-H: N#Cc1cc2cc[c]c(C(=O)O)c2[nH]1 + [H] | 478
O-H: N#Cc1cc2cccc(C([O])=O)c2[nH]1 + [H] | 469
N-H: N#CC1=Cc2cccc(C(=O)O)c2[N]1 + [H] | 430

c1nc(C2CC2)ncc1C1CC1:

C-C: [c]1ncc(C2CC2)cn1 + [CH]1CC1 | 473
C-C: [c]1cnc(C2CC2)nc1 + [CH]1CC1 | 477
C-H: [c]1nc(C2CC2)ncc1C1CC1 + [H] | 444
C-H: c1nc([C]2CC2)ncc1C1CC1 + [H] | 428
C-H: [CH]1CC1c1ncc(C2CC2)cn1 + [H] | 454
C-H: c1nc(C2CC2)ncc1[C]1CC1 + [H] | 407
C-H: [CH]1CC1c1cnc(C2CC2)nc1 + [H] | 454